Calculated proton affinities (gas phase, 298.15 K, ±0.6 kcal/mol)

C=CCC=CC(CF)OC=C

ion formed: atom | proton affinity (kcal/mol)
- C=CCC=CC(CF)[OH+]C=C: O | 192.8

C=CCC=CC(OC=C)OC(F)(F)F

- C=CCC=CC(OC(F)(F)F)[OH+]C=C: O | 186.7